Conformers (computed, isolated molecules, atoms numbered as in the SMILES, hydrogens last, machine-learned potential, ±0.1 kcal/mol)

NC(=O)c1ccc2cccc(Br)c2c1

| conformer | shape | ΔE (kcal/mol) |
| --- | --- | --- |
| 1 | H15-N1-C2-O3 8°; N1-C2-C4-C5 160° | 0.00 |
| 2 | H15-N1-C2-O3 159°; N1-C2-C4-C5 -21° | 1.00 |

NC(=O)c1ccc2cccc(C(=O)O)c2c1

| conformer | shape | ΔE (kcal/mol) |
| --- | --- | --- |
| 1 | H17-N1-C2-O3 -7°; N1-C2-C4-C5 -166°; C10-C11-C12-O13 165°; C11-C12-O14-H24 178° | 0.00 |
| 2 | H17-N1-C2-O3 161°; N1-C2-C4-C5 160°; C10-C11-C12-O13 22°; C11-C12-O14-H24 178° | 2.04 |
| 3 | H17-N1-C2-O3 10°; N1-C2-C4-C5 -23°; C10-C11-C12-O13 156°; C11-C12-O14-H24 178° | 2.29 |
| 4 | H17-N1-C2-O3 -10°; N1-C2-C4-C5 19°; C10-C11-C12-O13 25°; C11-C12-O14-H24 179° | 2.93 |
| 5 | H17-N1-C2-O3 7°; N1-C2-C4-C5 162°; C10-C11-C12-O13 -139°; C11-C12-O14-H24 8° | 4.92 |

NC(=O)c1ccc2cccc(C(F)(F)F)c2c1

| conformer | shape | ΔE (kcal/mol) |
| --- | --- | --- |
| 1 | H18-N1-C2-O3 -161°; N1-C2-C4-C5 -160°; C10-C11-C12-F13 122° | 0.00 |
| 2 | H18-N1-C2-O3 -159°; N1-C2-C4-C5 21°; C10-C11-C12-F13 120° | 1.19 |

NC(=O)c1ccc2cccc(C3CC3)c2c1

| conformer | shape | ΔE (kcal/mol) |
| --- | --- | --- |
| 1 | H17-N1-C2-O3 -9°; N1-C2-C4-C5 -160°; C10-C11-C12-C13 102° | 0.00 |
| 2 | H17-N1-C2-O3 -10°; N1-C2-C4-C5 18°; C10-C11-C12-C13 -102° | 0.25 |
| 3 | H17-N1-C2-O3 160°; N1-C2-C4-C5 -17°; C10-C11-C12-C13 142° | 3.62 |

NC(=O)c1ccc2cccc(CO)c2c1

| conformer | shape | ΔE (kcal/mol) |
| --- | --- | --- |
| 1 | H16-N1-C2-O3 161°; N1-C2-C4-C5 163°; C10-C11-C12-O13 -117°; C11-C12-O13-H25 53° | 0.00 |
| 2 | H16-N1-C2-O3 8°; N1-C2-C4-C5 164°; C10-C11-C12-O13 119°; C11-C12-O13-H25 -52° | 0.60 |
| 3 | H16-N1-C2-O3 -160°; N1-C2-C4-C5 19°; C10-C11-C12-O13 -1°; C11-C12-O13-H25 -180° | 1.68 |
| 4 | H16-N1-C2-O3 -10°; N1-C2-C4-C5 -158°; C10-C11-C12-O13 2°; C11-C12-O13-H25 -177° | 2.08 |
| 5 | H16-N1-C2-O3 11°; N1-C2-C4-C5 -20°; C10-C11-C12-O13 111°; C11-C12-O13-H25 172° | 2.28 |

NC(=O)c1ccc2cccc(Cl)c2c1

| conformer | shape | ΔE (kcal/mol) |
| --- | --- | --- |
| 1 | H15-N1-C2-O3 -8°; N1-C2-C4-C5 -162° | 0.00 |
| 2 | H15-N1-C2-O3 -10°; N1-C2-C4-C5 21° | 0.96 |